# Calculated reaction energies (gas phase, 298.15 K, ±3 kJ/mol)

reaction	reaction enthalpy (kJ/mol)	ΔG (kJ/mol)	log10 K
O=C(O)C=C(C(=O)O)C1CC1 + Br (hydrogen bromide) = O=C(O)CC(Br)(C(=O)O)C1CC1	-65	-20	3.5
O=C(O)C=C(CCO)C1CC1 + ClCl (chlorine) = O=C(O)C=C(CCO)C1CC1Cl + Cl (hydrogen chloride)	-107	-108	19.0
O=C(O)C=C(Oc1ccccc1)C1CC1 + C=CC=C (1,3-butadiene) = O=C(O)C1CC=CCC1(Oc1ccccc1)C1CC1	-124	-57	10.0
O=C(O)CC(=CBr)C1CC1 + Br (hydrogen bromide) = O=C(O)CC(C(Br)Br)C1CC1	-59	-11	2.0
O=C(O)CC=C(C(F)F)C1CC1 + Br (hydrogen bromide) = O=C(O)CCC(Br)(C(F)F)C1CC1	-74	-25	4.3
O=C(O)CC=C(Oc1ccccc1)C1CC1 + O (water) = O=C(O)CCC(O)(Oc1ccccc1)C1CC1	-61	-9	1.6
O=[N+]([O-])C=C(c1ccc(Cl)cc1)C1CC1 + ClCl (chlorine) = O=[N+]([O-])C=C(c1ccc(Cl)c(Cl)c1)C1CC1 + Cl (hydrogen chloride)	-110	-106	18.6
O=[N+]([O-])c1ccc(C(=CBr)C2CC2)cc1 + ClCl (chlorine) = O=[N+]([O-])c1ccc(C(=CBr)C2CC2)c(Cl)c1 + Cl (hydrogen chloride)	-116	-113	19.8